# Bond dissociation enthalpy by substituent (calculated, gas phase, 298.15 K, machine-learned potential, ±0.03 eV)

substituent	molecule	product	bond dissociation enthalpy (eV)
dimethylamino	CC(=O)OCOC(=O)c1cccc(N(C)C)c1	CC(=O)OCOC(=O)c1c[c]cc(N(C)C)c1 + [H]	4.882
vinyl	C=Cc1cccc(C(=O)OCOC(C)=O)c1	C=Cc1c[c]cc(C(=O)OCOC(C)=O)c1 + [H]	4.899
acetyl	CC(=O)OCOC(=O)c1cccc(C(C)=O)c1	CC(=O)OCOC(=O)c1c[c]cc(C(C)=O)c1 + [H]	4.906
chloro	CC(=O)OCOC(=O)c1cccc(Cl)c1	CC(=O)OCOC(=O)c1c[c]cc(Cl)c1 + [H]	4.913
cyano	CC(=O)OCOC(=O)c1cccc(C#N)c1	CC(=O)OCOC(=O)c1c[c]cc(C#N)c1 + [H]	4.932